Enthalpies of isomers, computed (gas phase, 298.15 K)

C7H10O6S (±1 kJ/mol)

isomer	ΔH relative to the lowest isomer listed (kJ/mol)
COC(=O)[C@H]1COC(=O)[C@@H]1S(C)(=O)=O	0
COC(=O)[C@H]1COC(=O)[C@H]1S(C)(=O)=O	11

C8H12ClN3OS (±3 kJ/mol)

isomer	ΔH relative to the lowest isomer listed (kJ/mol)
NCOc1nsc2c1CC[C@](N)(Cl)C2	0
Clc1nn[nH]c1CS[C@H]1CCCOC1	180
CN[C@H](O)Cc1nnc(SC)cc1Cl	155

C7H11FO (±0.8 kJ/mol)

isomer	ΔH relative to the lowest isomer listed (kJ/mol)
CC[C@H](C=O)/C=C/CF	0
CC[C@H](C=O)/C=C\CF	6